Tautomers, computed (isolated molecules, 298.15 K, ±1.7 to 4 kJ/mol):

tautomer A: tautomer B; ΔH (A to B) (kJ/mol); ΔG (A to B) (kJ/mol)
CC(=O)Cc1cccc(CCl)c1: C=C(O)Cc1cccc(CCl)c1; 47.0; 49.5
CC(=O)Cc1cccc(CCl)c1: CC(O)=Cc1cccc(CCl)c1; 29.0; 31.5
CC(=O)OCC(N)CC(C)(C)C: C=C(O)OCC(N)CC(C)(C)C; 109.8; 111.5
CC(=O)OCC(Br)CO: C=C(O)OCC(Br)CO; 118.8; 117.1
Nc1nc(=O)[nH]cc1-c1ccc(F)cc1: N=c1nc(O)[nH]cc1-c1ccc(F)cc1; 66.9; 67.3
Nc1nc(=O)[nH]cc1-c1ccc(F)cc1: Nc1nc(O)ncc1-c1ccc(F)cc1; -4.7; -3.5
Nc1nc(=O)[nH]cc1-c1ccc(F)cc1: N=c1[nH]c(O)ncc1-c1ccc(F)cc1; 48.0; 49.2
Nc1nc(=O)[nH]cc1-c1ccc(F)cc1: Nc1[nH]c(=O)ncc1-c1ccc(F)cc1; 28.6; 28.6
NCCOC(=O)NCS: NCCOC(O)=NCS; 79.2; 80.7
CON1CCC(O)CC1=O: CON1CCC(O)C=C1O; 71.3; 71.1
CC(C)(Cl)c1c(NC(=O)c2ccnnn2)ccc2c1CCCC2: CC(C)(Cl)c1c(N=C(O)c2ccnnn2)ccc2c1CCCC2; 45.2; 45.9
C=CC(CC(C)=O)NC=CCN: C=CC(CC(C)=O)N=CCCN; -22.7; -21.7
C=CC(CC(C)=O)NC=CCN: C=CC(CC(=C)O)NC=CCN; 45.9; 50.9
C=CC(CC(C)=O)NC=CCN: C=CC(C=C(C)O)N=CCCN; 7.8; 11.1
C=CC(CC(C)=O)NC=CCN: C=CC(C=C(C)O)NC=CCN; 49.7; 49.7